Calculated bonds broken and formed (isolated molecules, 298.15 K, bond dissociation enthalpies in kJ/mol, ±2 kJ/mol)

O=C(O)CC1CCC1c1ccc(Cl)cc1 + ClCl -> Clc1ccc(Cl)cc1 + O=C(O)CC1CCC1Cl: ΔH -89.3 kJ/mol
  broken: C-C in O=C(O)CC1CCC1c1ccc(Cl)cc1 441.7, Cl-Cl in ClCl 242.0
  formed: C-Cl in Clc1ccc(Cl)cc1 405.5, C-Cl in O=C(O)CC1CCC1Cl 367.5

O=CC1CCC1C(F)F + OO -> O + O=C(O)C1CCC1C(F)F: ΔH -370.6 kJ/mol
  broken: H-C in O=CC1CCC1C(F)F 374.3, O-O in OO 209.5
  formed: H-O in O 496.4, C-O in O=C(O)C1CCC1C(F)F 458.0

OCC1CCC1B(O)O + N -> NB(O)O + OCC1CCC1: ΔH -63.2 kJ/mol
  broken: B-C in OCC1CCC1B(O)O 445.6, N-H in N 448.6
  formed: B-N in NB(O)O 538.6, C-H in OCC1CCC1 418.8